A relaxed molecule: computed positions (Å); atoms in the order of the SMILES, hydrogens last

NC[C@@H]1N[C@@H]1CO

Bonds of each atom but hydrogen, with their lengths:
N1: C2 1.470, H8 1.012, H9 1.013
C2: N1 1.470, C3 1.505, H10 1.095, H11 1.090
C3: C2 1.505, N4 1.472, C5 1.479, H12 1.085
N4: C3 1.472, C5 1.475, H13 1.016
C5: C3 1.479, N4 1.475, C6 1.506, H14 1.083
C6: C5 1.506, O7 1.411, H15 1.097, H16 1.089
O7: C6 1.411, H17 0.971

{"atoms": ["N", "C", "C", "N", "C", "C", "O", "H", "H", "H", "H", "H", "H", "H", "H", "H", "H"],
 "positions": [[-0.238, -0.152, -1.897], [0.492, -0.929, -0.885], [1.149, 0.006, 0.094], [1.275, -0.345, 1.518], [0.354, 0.732, 1.108], [-1.138, 0.543, 1.181], [-1.808, 1.244, 0.156], [0.398, 0.469, -2.381], [-0.627, -0.768, -2.601], [1.251, -1.59, -1.316], [-0.23, -1.563, -0.37], [2.031, 0.506, -0.291], [0.731, -1.184, 1.696], [0.7, 1.719, 1.388], [-1.377, -0.527, 1.155], [-1.514, 0.931, 2.126], [-1.449, 0.907, -0.681]]}